Calculated positions (Å), relaxed molecules. Atoms in no particular order

| atom | x (Å) | y (Å) | z (Å) |
| --- | --- | --- | --- |
| H1 | -3.490 | -0.447 | -0.345 |
| H2 | -0.967 | -1.211 | 0.970 |
| H3 | -3.141 | 1.930 | 0.038 |
| H4 | -1.875 | 1.305 | -1.002 |
| H5 | -1.587 | 1.805 | 2.012 |
| H6 | 3.427 | 2.380 | 0.057 |
| H7 | 0.773 | -0.330 | -1.922 |
| O8 | -1.923 | -1.484 | -2.005 |
| H9 | 2.003 | 1.784 | -1.876 |
| H10 | -3.088 | -0.193 | 1.356 |
| H11 | -0.299 | 1.217 | 0.955 |
| C12 | 2.896 | 1.439 | 0.041 |
| C13 | 1.516 | -0.981 | 0.002 |
| N14 | -1.623 | -1.098 | 0.217 |
| C15 | -2.702 | -0.134 | 0.338 |
| C16 | 3.003 | 0.552 | 1.112 |
| H17 | -0.933 | 2.839 | 0.745 |
| C18 | -2.258 | 1.287 | 0.019 |
| C19 | -1.210 | 1.815 | 0.988 |
| H20 | -0.331 | -3.532 | -0.787 |
| C21 | -1.285 | -1.630 | -0.975 |
| H22 | 3.621 | 0.800 | 1.963 |
| C23 | -0.034 | -2.498 | -0.956 |
| C24 | 2.318 | -0.652 | 1.095 |
| O25 | 0.862 | -2.180 | 0.093 |
| H26 | 2.389 | -1.352 | 1.915 |
| C27 | 2.098 | 1.104 | -1.041 |
| H28 | 0.444 | -2.431 | -1.933 |
| C29 | 1.401 | -0.104 | -1.074 |

SMILES: CCCNC(=O)COc1ccccc1

---

| atom | x (Å) | y (Å) | z (Å) |
| --- | --- | --- | --- |
| H1 | -2.438 | 1.831 | -1.796 |
| C2 | -1.227 | 2.154 | -0.019 |
| C3 | -0.187 | 0.239 | 1.089 |
| H4 | -0.677 | 0.545 | 2.017 |
| H5 | -1.323 | -1.576 | 0.836 |
| O6 | -0.899 | 2.900 | 0.892 |
| C7 | -1.987 | 2.642 | -1.227 |
| C8 | 0.998 | -2.746 | -2.109 |
| H9 | 0.062 | -1.696 | 1.955 |
| H10 | 1.958 | -2.235 | -2.119 |
| O11 | 1.531 | -0.286 | 3.296 |
| C12 | -0.295 | -1.274 | 1.022 |
| H13 | 1.251 | 1.823 | 1.095 |
| H14 | -1.298 | 3.183 | -1.873 |
| C15 | 1.254 | 0.731 | 1.138 |
| O16 | 0.559 | -1.853 | 0.011 |
| H17 | -1.244 | 0.230 | -0.750 |
| H18 | 3.054 | 0.674 | 2.413 |
| H19 | 1.819 | 0.384 | 0.268 |
| H20 | 0.587 | -2.799 | -3.110 |
| H21 | -2.754 | 3.336 | -0.897 |
| C22 | 2.002 | 0.339 | 2.375 |
| O23 | -1.049 | -1.619 | -1.547 |
| N24 | -0.899 | 0.839 | -0.025 |
| C25 | 0.044 | -2.014 | -1.216 |
| H26 | 1.162 | -3.749 | -1.719 |

SMILES: CC(=O)N[C@H](CC=O)COC(C)=O